Deprotonation enthalpies, computed (isolated molecules, 298.15 K, ±2 kJ/mol)

**COC(=O)C1CN(NC(C)=O)CCO1**

ion formed                     atom  deprotonation enthalpy (kJ/mol)
COC(=O)C1CN([N-]C(C)=O)CCO1    N     1466.2
COC(=O)[C-]1CN(NC(C)=O)CCO1    C     1512.2
[CH2-]C(=O)NN1CCOC(C(=O)OC)C1  C     1552.9

**OCc1cnoc1**

ion formed    atom  deprotonation enthalpy (kJ/mol)
[O-]Cc1cnoc1  O     1530.8